Calculated bond strengths of C=CC(OC(=O)CC1CO1)c1ccc(OC)cc1 (isolated molecules, 298.15 K, from a machine-learned potential, ±0.03 eV):

bond: radicals formed | bond dissociation enthalpy (eV)
C-H: C=CC(OC(=O)CC1CO1)c1[c]cc(OC)cc1 + hydrogen atom ([H]) | 4.922
C-H: C=CC(OC(=O)CC1CO1)c1c[c]c(OC)cc1 + hydrogen atom ([H]) | 4.887
C-H: [CH]=CC(OC(=O)CC1CO1)c1ccc(OC)cc1 + hydrogen atom ([H]) | 4.855
C-H: C=[C]C(OC(=O)CC1CO1)c1ccc(OC)cc1 + hydrogen atom ([H]) | 4.757
C-H: C=CC(OC(=O)CC1[CH]O1)c1ccc(OC)cc1 + hydrogen atom ([H]) | 4.513
C-O: C=CC(OC(=O)CC1CO1)c1cc[c]cc1 + methoxy radical (C[O]) | 4.435
C-H: C=CC(OC(=O)C[C]1CO1)c1ccc(OC)cc1 + hydrogen atom ([H]) | 4.424
C-O: C=CC([O])c1ccc(OC)cc1 + O=[C]CC1CO1 | 4.388
C-H: [CH2]Oc1ccc(C(C=C)OC(=O)CC2CO2)cc1 + hydrogen atom ([H]) | 4.251
C-H: C=CC(OC(=O)[CH]C1CO1)c1ccc(OC)cc1 + hydrogen atom ([H]) | 4.069
C-C: [CH2]C(=O)OC(C=C)c1ccc(OC)cc1 + [CH]1CO1 | 3.993
C-C: C=CC(O[C]=O)c1ccc(OC)cc1 + [CH2]C1CO1 | 3.914
C-C: C=C[CH]OC(=O)CC1CO1 + COc1cc[c]cc1 | 3.833
C-C: vinyl radical ([CH]=C) + COc1ccc([CH]OC(=O)CC2CO2)cc1 | 3.813
C-H: C=C[C](OC(=O)CC1CO1)c1ccc(OC)cc1 + hydrogen atom ([H]) | 3.480
C-O: C=C[CH]c1ccc(OC)cc1 + [O]C(=O)CC1CO1 | 2.980
C-O: C=CC(OC(=O)CC1CO1)c1ccc([O])cc1 + methyl radical ([CH3]) | 2.839